Acidities, calculated (isolated molecules, 298.15 K, from a machine-learned potential, ±2 kJ/mol):

**CC(=O)OC1CCCC(CN)O1**

| ion formed | atom | deprotonation enthalpy (kJ/mol) |
| --- | --- | --- |
| [CH2-]C(=O)OC1CCCC(CN)O1 | C | 1531.0 |
| CC(=O)OC1CCCC(C[NH-])O1 | N | 1641.1 |

**CC(=O)OC1CCCC(CO)O1**

| ion formed | atom | deprotonation enthalpy (kJ/mol) |
| --- | --- | --- |
| [CH2-]C(=O)OC1CCCC(CO)O1 | C | 1518.5 |
| CC(=O)OC1CCCC(C[O-])O1 | O | 1554.8 |

**CC(=O)OC1CCCC(Cl)O1**

| ion formed | atom | deprotonation enthalpy (kJ/mol) |
| --- | --- | --- |
| [CH2-]C(=O)OC1CCCC(Cl)O1 | C | 1523.0 |

**CC(=O)OC1CCCC(N)O1**

| ion formed | atom | deprotonation enthalpy (kJ/mol) |
| --- | --- | --- |
| [CH2-]C(=O)OC1CCCC(N)O1 | C | 1536.9 |

**CC(=O)OC1CCCC(O)O1**

| ion formed | atom | deprotonation enthalpy (kJ/mol) |
| --- | --- | --- |
| CC(=O)OC1CCCC([O-])O1 | O | 1495.8 |
| [CH2-]C(=O)OC1CCCC(O)O1 | C | 1531.4 |

**CC(=O)OC1CCCC(OC(C)=O)O1**

| ion formed | atom | deprotonation enthalpy (kJ/mol) |
| --- | --- | --- |
| [CH2-]C(=O)OC1CCCC(OC(C)=O)O1 | C | 1529.1 |

**CC(=O)OC1CCCCO1**

| ion formed | atom | deprotonation enthalpy (kJ/mol) |
| --- | --- | --- |
| [CH2-]C(=O)OC1CCCCO1 | C | 1541.5 |